# Torsional energies, computed (gas phase, the rest relaxed at each angle, atoms numbered as in the SMILES, hydrogens last, ±0.004 eV)

## COC(=O)C1=CCCC1

O2-C3-C5-C6 angle (degrees): relative energy (eV)
-120: 0.152
-60: 0.137
0: 0.000
60: 0.137
120: 0.152
180: 0.014

## CC(C)[C@@H]1CC(=O)N1

C1-C2-C4-C5 angle (degrees): relative energy (eV)
-120: 0.202
-60: 0.065
0: 0.239
60: 0.059
120: 0.191
180: 0.033

## c1ccc(-c2ncccn2)cc1

C3-C4-C5-N6 angle (degrees): relative energy (eV)
-120: 0.177
-60: 0.178
0: 0.000
60: 0.178
120: 0.177
180: 0.000

## C=C/C=C/CC

C1-C2-C3-C4 angle (degrees): relative energy (eV)
-120: 0.231
-60: 0.171
0: 0.153
60: 0.171
120: 0.231
180: 0.000